Proton affinities of O=CCC(CCO)N=O, computed (isolated molecules, 298.15 K, machine-learned potential, ±0.5 kcal/mol)

| ion formed | atom | proton affinity (kcal/mol) |
| --- | --- | --- |
| O=NC(CC=[OH+])CCO | O | 202.7 |
| O=CCC(CC[OH2+])N=O | O | 200.9 |